Bonds broken and formed (computed, isolated molecules, 298.15 K, bond dissociation enthalpies in kJ/mol, ±1.9 kJ/mol)

SC1CCOC1 + ClCl → SC1CCOC1Cl + Cl
Broken: C-H in SC1CCOC1 384.4, Cl-Cl in ClCl 242.0
Formed: C-Cl in SC1CCOC1Cl 343.4, H-Cl in Cl 431.1
ΔH = 626.4 - 774.5 = -148.1 kJ/mol